Distorted molecules: calculated positions (Å) and forces (eV/Å, ±0.009); atoms in the order of the SMILES, hydrogens last

**C=C[C@H](CCl)O/C=C\B(O)O**

Energy above the relaxed shape: 1.711 eV

atom x y z Fx Fy Fz
C1 0.887 2.991 -0.378 -1.883 -2.240 -0.057
C2 -0.027 2.039 0.030 2.398 1.995 1.514
C3 -0.533 0.933 -0.775 -0.713 0.214 -4.510
C4 -2.019 0.993 -0.958 -0.381 1.647 0.701
Cl5 -2.908 0.875 0.565 -0.206 -0.513 0.752
O6 -0.337 -0.410 -0.383 3.375 0.775 0.097
C7 1.061 -0.666 -0.431 0.706 -2.671 1.140
C8 1.572 -1.735 0.275 -4.370 1.652 0.721
B9 0.729 -2.614 1.331 -3.312 2.140 -2.153
O10 1.153 -3.721 1.831 5.574 -0.609 -1.621
O11 -0.654 -2.469 1.580 0.283 2.868 -1.573
H12 1.389 3.775 0.152 -0.437 0.081 0.671
H13 1.116 2.943 -1.411 0.555 -0.012 -0.947
H14 -0.371 2.040 1.053 0.023 0.017 0.252
H15 -0.079 1.084 -1.913 -0.961 -0.441 2.513
H16 -2.351 1.960 -1.269 0.242 0.591 -0.727
H17 -2.400 0.271 -1.613 -0.285 -1.205 -0.826
H18 1.763 -0.114 -1.104 -1.398 -0.035 0.390
H19 2.541 -1.990 0.144 3.006 -0.438 -0.541
H20 0.657 -4.141 2.434 -2.882 -2.050 2.946
H21 -1.003 -1.661 1.071 0.666 -1.763 1.260

**C=C[C@@H](C[C@@H](C=C)B(O)O)OC**

Energy above the relaxed shape: 1.113 eV

atom x y z Fx Fy Fz
C1 -2.672 2.271 -0.783 -0.472 -1.854 -1.256
C2 -1.412 2.107 -0.448 1.464 3.043 2.030
C3 -0.507 0.920 -0.493 -2.518 0.505 -1.041
C4 -0.369 0.317 0.825 -1.242 0.190 3.676
C5 0.562 -0.849 0.879 1.562 -2.151 -0.618
C6 2.026 -0.511 0.470 -3.007 -0.946 -0.305
C7 2.718 -1.113 -0.475 0.841 -1.324 -1.155
B8 0.624 -1.696 2.237 -2.750 2.271 0.259
O9 -0.422 -1.632 3.145 -0.639 3.334 -5.245
O10 1.657 -2.394 2.613 2.254 -1.665 0.536
O11 -1.094 -0.028 -1.351 0.372 -0.070 -0.849
C12 -0.846 0.301 -2.714 0.618 -1.977 -0.170
H13 -3.104 1.423 -1.296 -0.490 -0.087 -0.006
H14 -3.292 3.131 -0.702 0.107 0.656 0.328
H15 -0.951 3.003 0.058 -0.184 -0.907 -0.445
H16 0.436 1.248 -0.835 1.337 0.213 -0.741
H17 0.009 1.092 1.561 -0.380 -0.572 -0.815
H18 -1.409 0.042 1.260 1.637 0.280 -0.863
H19 0.225 -1.639 0.153 0.089 0.645 0.264
H20 2.391 0.318 0.960 1.127 1.689 1.090
H21 2.282 -1.983 -1.051 0.641 1.141 0.675
H22 3.763 -0.804 -0.677 -0.842 -0.343 -0.020
H23 -0.303 -2.151 3.843 0.820 -3.305 4.476
H24 2.389 -2.349 2.001 0.199 -0.053 -0.152
H25 -1.356 1.164 -3.107 0.077 0.742 0.332
H26 0.251 0.279 -2.890 -0.592 0.558 -0.022
H27 -1.237 -0.544 -3.284 -0.031 -0.014 0.035

**COOC(=O)COC(C)=O**

Energy above the relaxed shape: 1.415 eV

atom x y z Fx Fy Fz
C1 -1.292 -2.839 1.109 -0.002 0.007 0.033
O2 -0.563 -3.039 -0.096 0.008 0.017 -0.012
O3 0.526 -2.097 -0.069 0.044 0.043 -0.025
C4 0.163 -0.926 -0.655 -0.165 -0.014 0.063
O5 -0.924 -0.643 -1.052 0.077 0.007 -0.032
C6 1.401 -0.052 -0.730 0.153 -0.339 0.019
O7 1.041 1.293 -0.975 -0.734 0.339 1.493
C8 0.393 1.881 0.059 -0.742 -3.774 5.798
C9 -0.037 3.267 -0.297 -0.089 -0.288 0.552
O10 0.169 1.210 1.317 1.464 4.014 -7.846
H11 -0.651 -2.999 1.974 -0.012 0.005 -0.018
H12 -1.738 -1.847 1.131 0.009 0.006 0.002
H13 -2.070 -3.598 1.071 0.004 -0.005 -0.006
H14 2.003 -0.367 -1.578 -0.005 0.025 -0.027
H15 1.975 -0.151 0.188 -0.039 0.065 0.008
H16 -0.790 3.210 -1.081 -0.027 -0.066 -0.005
H17 -0.452 3.751 0.580 -0.005 0.017 -0.017
H18 0.806 3.833 -0.684 0.058 -0.060 0.021

**[N-]=[N+]=NC(=O)CC(=O)O**

Energy above the relaxed shape: 2.743 eV

atom x y z Fx Fy Fz
N1 1.309 1.783 -3.168 7.937 15.646 -16.522
N2 0.975 1.140 -2.497 -8.489 -17.641 19.165
N3 0.437 0.075 -1.617 -0.628 1.058 -3.489
C4 0.883 0.201 -0.369 6.395 5.854 -0.374
O5 1.797 1.039 0.009 -2.835 -2.227 -1.108
C6 0.328 -0.709 0.519 -2.902 -2.585 3.184
C7 -1.049 -0.137 1.009 3.646 -6.912 1.241
O8 -1.426 0.906 0.790 -2.672 5.780 -1.043
O9 -1.677 -1.098 1.780 1.100 0.608 -0.964
H10 0.112 -1.667 0.065 -0.104 -0.264 -0.199
H11 0.931 -0.920 1.418 -0.083 0.437 -0.582
H12 -2.462 -0.640 2.026 -1.368 0.246 0.690